**Proton affinities, computed (gas phase, 298.15 K, ±3 kJ/mol)**

CC(C)(C)c1ccc2ccc(Cl)cc2n1:

ion formed: atom; proton affinity (kJ/mol)
- CC(C)(C)c1ccc2ccc(Cl)cc2[nH+]1: N; 968.2

CC(C)(C)c1ccc2ccc(N)nc2c1:

- CC(C)(C)c1ccc2ccc(N)[nH+]c2c1: N; 986.6
- CC(C)(C)c1ccc2ccc([NH3+])nc2c1: N; 889.3

CC(C)(C)c1ccc2ccc(O)nc2c1:

- CC(C)(C)c1ccc2ccc(O)[nH+]c2c1: N; 949.7
- CC(C)(C)c1ccc2ccc([OH2+])nc2c1: O; 762.7

CC(C)(C)c1ccc2ccc(S(C)(=O)=O)cc2n1:

- CC(C)(C)c1ccc2ccc(S(C)(=O)=O)cc2[nH+]1: N; 955.1
- CC(C)(C)c1ccc2ccc(S(C)(=O)=[OH+])cc2n1: O; 842.0

CC(C)(C)c1ccc2ccc(S(C)(=O)=O)nc2c1:

- CC(C)(C)c1ccc2ccc(S(C)(=O)=O)[nH+]c2c1: N; 940.1
- CC(C)(C)c1ccc2ccc(S(C)(=O)=[OH+])nc2c1: O; 868.3

CC(C)(C)c1ccc2ccc(S)cc2n1:

- CC(C)(C)c1ccc2ccc(S)cc2[nH+]1: N; 981.9
- CC(C)(C)c1ccc2ccc([SH2+])cc2n1: S; 801.4

CC(C)(C)c1ccc2ccc([N+](=O)[O-])cc2n1:

- CC(C)(C)c1ccc2ccc([N+](=O)[O-])cc2[nH+]1: N; 942.1

CC(C)(C)c1ccc2ccc([N+](=O)[O-])nc2c1:

- CC(C)(C)c1ccc2ccc([N+](=O)[O-])[nH+]c2c1: N; 917.6